Calculated effects of one substituent (gas phase, 298.15 K, ±0.02 eV)

**Bond dissociation enthalpy**

substituent	molecule	product	bond dissociation enthalpy (eV)
mercapto	COC(CS)OC	CO[C](CS)OC + [H]	4.102
fluoro	COC(CF)OC	CO[C](CF)OC + [H]	4.130
silyl	COC(C[SiH3])OC	CO[C](C[SiH3])OC + [H]	4.137
trifluoromethoxy	COC(COC(F)(F)F)OC	CO[C](COC(F)(F)F)OC + [H]	4.149
dihydroxyboryl	COC(CB(O)O)OC	CO[C](CB(O)O)OC + [H]	4.153
cyanomethyl	COC(CCC#N)OC	CO[C](CCC#N)OC + [H]	4.161
hydroxy	COC(CO)OC	CO[C](CO)OC + [H]	4.165
benzyl	COC(CCc1ccccc1)OC	CO[C](CCc1ccccc1)OC + [H]	4.170
2-oxopropyl	COC(CCC(C)=O)OC	CO[C](CCC(C)=O)OC + [H]	4.181
methoxymethyl	COCCC(OC)OC	COCC[C](OC)OC + [H]	4.191
carboxy	COC(CC(=O)O)OC	CO[C](CC(=O)O)OC + [H]	4.205
propynyl	CC#CCC(OC)OC	CC#CC[C](OC)OC + [H]	4.206

substituent	molecule	product	bond dissociation enthalpy (eV)
cyclopropyl	COP(=O)(OC)Oc1ncccc1C1CC1	COP(=O)(OC)Oc1ncc[c]c1C1CC1 + [H]	4.881
H	COP(=O)(OC)Oc1ccccn1	COP(=O)(OC)Oc1c[c]ccn1 + [H]	4.888
acetoxy	COP(=O)(OC)Oc1ncccc1OC(C)=O	COP(=O)(OC)Oc1ncc[c]c1OC(C)=O + [H]	4.963
chloro	COP(=O)(OC)Oc1ncccc1Cl	COP(=O)(OC)Oc1ncc[c]c1Cl + [H]	4.964
carbamoyl	COP(=O)(OC)Oc1ncccc1C(N)=O	COP(=O)(OC)Oc1ncc[c]c1C(N)=O + [H]	4.969
nitro	COP(=O)(OC)Oc1ncccc1[N+](=O)[O-]	COP(=O)(OC)Oc1ncc[c]c1[N+](=O)[O-] + [H]	5.001
methylsulfonyl	COP(=O)(OC)Oc1ncccc1S(C)(=O)=O	COP(=O)(OC)Oc1ncc[c]c1S(C)(=O)=O + [H]	5.003

**Deprotonation enthalpy**

substituent	molecule	product	deprotonation enthalpy (eV)
nitro	CN(C)c1cc([N+](=O)[O-])n[nH]1	CN(C)c1cc([N+](=O)[O-])n[n-]1	14.383
trifluoromethyl	CN(C)c1cc(C(F)(F)F)n[nH]1	CN(C)c1cc(C(F)(F)F)n[n-]1	14.713
methoxycarbonyl	COC(=O)c1cc(N(C)C)[nH]n1	COC(=O)c1cc(N(C)C)[n-]n1	14.811
bromo	CN(C)c1cc(Br)n[nH]1	CN(C)c1cc(Br)n[n-]1	14.853
chloro	CN(C)c1cc(Cl)n[nH]1	CN(C)c1cc(Cl)n[n-]1	14.901
acetamido	CC(=O)Nc1cc(N(C)C)[nH]n1	CC(=O)Nc1cc(N(C)C)[n-]n1	14.934
hydroxymethyl	CN(C)c1cc(CO)n[nH]1	CN(C)c1cc(CO)n[n-]1	14.990
fluoro	CN(C)c1cc(F)n[nH]1	CN(C)c1cc(F)n[n-]1	15.038
methylthio	CSc1cc(N(C)C)[nH]n1	CSc1cc(N(C)C)[n-]n1	15.051
vinyl	C=Cc1cc(N(C)C)[nH]n1	C=Cc1cc(N(C)C)[n-]n1	15.080
benzyl	CN(C)c1cc(Cc2ccccc2)n[nH]1	CN(C)c1cc(Cc2ccccc2)n[n-]1	15.140
methoxy	COc1cc(N(C)C)[nH]n1	COc1cc(N(C)C)[n-]n1	15.265